# Reaction enthalpies from bond strengths (calculated, gas phase, 298.15 K, bond dissociation enthalpies in kJ/mol, machine-learned potential, ±1.9 kJ/mol)

COOCCCCl + Cl → COOCCC(Cl)Cl + [H][H]
Broken: C-H in COOCCCCl 411, Cl-H in Cl 431
Formed: C-Cl in COOCCC(Cl)Cl 336, H-H in [H][H] 435
ΔH = 842 - 771 = 71 kJ/mol

COc1ccsn1 + Br → CBr + Oc1ccsn1
Broken: C-O in COc1ccsn1 290, Br-H in Br 365
Formed: C-Br in CBr 294, O-H in Oc1ccsn1 383
ΔH = 655 - 677 = -22 kJ/mol

CC(=O)N(C)CC(N)=O + F → NC(=O)CF + CNC(C)=O
Broken: C-N in CC(=O)N(C)CC(N)=O 370, F-H in F 570
Formed: C-F in NC(=O)CF 455, N-H in CNC(C)=O 447
ΔH = 940 - 902 = 38 kJ/mol